Enthalpies of isomers (calculated, gas phase, 298.15 K)

C9H10N2O3 (±0.2 kcal/mol)

isomer: enthalpy above the lowest of these (kcal/mol)
CC(=O)OC/C(=N\O)c1ccncc1: 0.0
CC(=O)OC/C(=N/O)c1ccncc1: 1.1

C13H24N4OS (±0.8 kcal/mol)

O[C@H]([C@H]1C[C@@H]2N[C@H]3SCC[C@H]3[C@@H]2CN1)N1CCNC1: 0.0
CC(C)C[C@H](c1nnns1)N1COC[C@@H]1C(C)(C)C: 21.2

C7H9FO3 (±0.5 kcal/mol)

O=C[C@H](/C=C/CF)CC(=O)O: 0.0
CC(=O)CC(=O)C(=O)CCF: 0.9
CC(=O)O/C=C\[C@H](C=O)CF: 8.3
C=C[C@H](F)O/C=C\CC(=O)O: 10.8
C=CO[C@H](/C=C\F)CC(=O)O: 15.8
C=C[C@H](F)O/C=C\OC(C)=O: 21.4
C=C[C@H](O/C=C\F)OC(C)=O: 25.1
C=CO[C@H](/C=C/F)C(=O)OC: 30.2

C11H13N5O2S2 (±0.3 kcal/mol)

CC(C)c1cnccc1/C=N/c1nsc(S(N)(=O)=O)n1: 0.0
CC(C)c1cnccc1/C=N\c1nsc(S(N)(=O)=O)n1: 3.2

C20H28O2 (±0.3 kcal/mol)

c1cc2c(cc1CO[C@]13CCCC[C@H]1OCCC3)CCCC2: 0.0
c1cc2c(cc1CO[C@]13CCCC[C@@H]1OCCC3)CCCC2: 0.1

C8H14ClNS (±0.2 kcal/mol)

Cl[C@H]1CS[C@@H]2CNCC[C@H]2C1: 0.0
Cl[C@H]1CS[C@H]2CNCC[C@@H]2C1: 1.5
Cl[C@H]1CS[C@H]2CNCC[C@H]2C1: 5.3
Cl[C@H]1CS[C@@H]2CNCC[C@@H]2C1: 8.3

C15H24NO4P (±0.3 kcal/mol)

C#C[C@H]1C[C@H]2C[C@@H](P(C)C)O[C@H](OCC(=O)O)NC[C@@H]2C1: 0.0
C#C[C@H]1C[C@@H]2CN[C@@H](OCC(=O)O)O[C@H](P(C)C)C[C@@H]2C1: 2.5
C#C[C@H]1C[C@H]2C[C@H](P(C)C)O[C@H](OCC(=O)O)NC[C@@H]2C1: 2.6
C#C[C@H]1C[C@@H]2CN[C@H](OCC(=O)O)O[C@@H](P(C)C)C[C@@H]2C1: 4.2

C15H16N2O4 (±0.3 kcal/mol)

CC(=O)c1cc(N(CO)c2ccc(/C=N\O)o2)ccc1C: 0.0
CC(=O)c1cc(N(CO)c2ccc(/C=N/O)o2)ccc1C: 0.4